Isomers of C12H17NO, calculated (isolated molecules, 298.15 K, machine-learned potential, ±0.2 kcal/mol):

isomer: relative enthalpy (kcal/mol)
C/N=C(/CCCO)c1ccc(C)cc1: 0.0
C/N=C(\CCCO)c1ccc(C)cc1: 1.3